# Computed bond strengths of CC(C)(C)C1CCCC(C(N)=O)N1 (gas phase, 298.15 K, some bonds left out, ±2 kJ/mol)

bond,radicals formed,bond dissociation enthalpy (kJ/mol)
N-H,CC(C)(C)C1CCCC(C([NH])=O)N1 + [H],483
C-H,[CH2]C(C)(C)C1CCCC(C(N)=O)N1 + [H],423
C-H,CC(C)(C)C1CC[CH]C(C(N)=O)N1 + [H],419
C-H,CC(C)(C)C1[CH]CCC(C(N)=O)N1 + [H],417
C-N,CC(C)(C)C1CCCC([C]=O)N1 + [NH2],416
C-H,CC(C)(C)C1C[CH]CC(C(N)=O)N1 + [H],415
N-H,CC(C)(C)C1CCCC(C(N)=O)[N]1 + [H],387
C-H,CC(C)(C)[C]1CCCC(C(N)=O)N1 + [H],386
C-C,[CH3] + C[C](C)C1CCCC(C(N)=O)N1,359
C-C,CC(C)(C)C1CCC[CH]N1 + N[C]=O,343
C-C,C[C](C)C + NC(=O)C1CCC[CH]N1,332